**Bond lengths and angles, computed (gas phase, atoms numbered as in the SMILES, hydrogens last)**

**O=Cc1cnc2cocc2n1**

bond	length (Å)
O1=C2	1.208
C2-C3	1.487
C3:C4	1.453
C4:N5	1.300
N5:C6	1.373
C6:C7	1.365
C7:O8	1.357
O8:C9	1.351
C9:C10	1.368
C10:N11	1.366
N11:C3	1.305
C10:C6	1.438
C2-H12	1.101
C4-H13	1.082
C7-H14	1.073
C9-H15	1.073

angle	value (degrees)
O1-C2-C3	123.2
C2-C3-C4	119.6
C2-C3-N11	116.0
C4-C3-N11	124.4
C3-C4-N5	123.8
C4-N5-C6	113.4
N5-C6-C7	131.0
N5-C6-C10	122.7
C7-C6-C10	106.3
C6-C7-O8	108.9
C7-O8-C9	109.5
O8-C9-C10	108.8
C9-C10-N11	131.0
C9-C10-C6	106.5

**O=Cc1cncc([N+](=O)[O-])n1**

bond	length (Å)
O1=C2	1.206
C2-C3	1.490
C3:C4	1.396
C4:N5	1.332
N5:C6	1.334
C6:C7	1.390
C7-N8	1.483
N8=O9	1.224
N8-O10	1.212
C7:N11	1.312
N11:C3	1.333
C2-H12	1.100
C4-H13	1.081
C6-H14	1.078

angle	value (degrees)
O1-C2-C3	122.6
C2-C3-C4	121.8
C2-C3-N11	116.4
C4-C3-N11	121.8
C3-C4-N5	121.9
C4-N5-C6	116.5
N5-C6-C7	120.2
C6-C7-N8	119.3
C6-C7-N11	124.3
N8-C7-N11	116.4
C7-N8-O9	115.8
C7-N8-O10	117.9
O9-N8-O10	126.3
C7-N11-C3	115.3

**O=Cc1cnccc1C(F)F**

bond	length (Å)
O1=C2	1.210
C2-C3	1.478
C3:C4	1.392
C4:N5	1.334
N5:C6	1.332
C6:C7	1.394
C7:C8	1.384
C8-C9	1.508
C9-F10	1.356
C9-F11	1.358
C8:C3	1.402
C2-H12	1.103
C4-H13	1.084
C6-H14	1.082
C7-H15	1.078
C9-H16	1.084

angle	value (degrees)
O1-C2-C3	125.1
C2-C3-C4	117.2
C2-C3-C8	124.5
C4-C3-C8	118.2
C3-C4-N5	124.6
C4-N5-C6	116.3
N5-C6-C7	124.0
C6-C7-C8	119.1
C7-C8-C9	120.3
C7-C8-C3	117.7
C9-C8-C3	122.0
C8-C9-F10	109.0
C8-C9-F11	109.7
F10-C9-F11	106.9

**O=Cc1cnccc1CCCc1cccnc1**

bond	length (Å)
O1=C2	1.212
C2-C3	1.476
C3:C4	1.396
C4:N5	1.332
N5:C6	1.335
C6:C7	1.390
C7:C8	1.390
C8-C9	1.499
C9-C10	1.529
C10-C11	1.527
C11-C12	1.501
C12:C13	1.392
C13:C14	1.387
C14:C15	1.390
C15:N16	1.335
N16:C17	1.335
C8:C3	1.406
C17:C12	1.394
C2-H18	1.105
C4-H19	1.085
C6-H20	1.083
C7-H21	1.082
C9-H22	1.089
C9-H23	1.092
C10-H24	1.093
C10-H25	1.090
C11-H26	1.092
C11-H27	1.092
C13-H28	1.083
C14-H29	1.080
C15-H30	1.082
C17-H31	1.085

angle	value (degrees)
O1-C2-C3	126.1
C2-C3-C4	116.2
C2-C3-C8	124.9
C4-C3-C8	118.8
C3-C4-N5	124.9
C4-N5-C6	115.8
N5-C6-C7	123.9
C6-C7-C8	120.4
C7-C8-C9	120.3
C7-C8-C3	116.1
C9-C8-C3	123.6
C8-C9-C10	112.0
C9-C10-C11	111.3
C10-C11-C12	112.0